Geometry, computed (isolated molecules, Å, at the energy minimum)

18
C6H8ClFO2
Cl 0.876 -2.325 -1.612
H -1.093 -1.231 -0.979
C -1.455 0.000 -3.265
H -1.540 0.536 -4.198
C -0.283 -0.130 -2.650
H -2.357 -0.430 -2.851
C 0.386 0.792 3.098
C 1.064 0.575 1.771
H 0.628 0.290 -3.055
O -0.466 -1.207 1.242
O 0.483 -0.026 -0.431
H 1.039 1.328 3.784
H 0.071 -0.152 3.538
F -0.748 1.567 2.905
C 0.259 -0.326 0.875
H 2.029 0.088 1.930
C -0.147 -0.871 -1.371
H 1.252 1.523 1.272
SMILES: C=C[C@@H](Cl)OC(=O)CCF

22
C7H10ClNO3
N 0.835 -0.522 -1.839
H -2.988 0.520 4.700
H 0.914 -2.089 -4.589
O -0.084 0.304 1.521
O -0.424 1.392 -0.428
H 0.802 -0.330 -4.370
H 1.820 -0.664 0.014
C 0.814 -0.669 -0.412
Cl 0.457 2.625 2.589
C -0.741 1.347 2.216
C -1.302 0.791 3.473
H -3.275 1.433 3.119
H 2.382 -1.131 -4.464
H 0.416 0.305 -2.228
C 1.397 -1.479 -2.619
H -0.603 0.287 4.126
H 0.359 -1.615 -0.116
C 1.360 -1.225 -4.104
H -1.489 1.808 1.580
C 0.036 0.468 0.186
O 1.902 -2.477 -2.135
C -2.590 0.920 3.780
SMILES: C=C[C@@H](Cl)OC(=O)CNC(C)=O

16
C5H7ClO2S
H 3.452 0.212 0.006
S 2.328 2.330 0.312
H -3.938 0.490 -0.384
H -3.021 -0.005 1.142
H 2.542 2.034 1.599
C -0.813 -0.942 -0.082
O 1.441 -0.805 1.321
H -0.831 -0.952 1.002
H -2.052 -0.290 -1.764
H 2.424 0.680 -1.373
Cl -0.640 -2.651 -0.594
C 2.494 0.626 -0.290
O 0.309 -0.216 -0.544
C 1.392 -0.224 0.272
C -3.051 0.067 0.063
C -2.035 -0.352 -0.685
SMILES: C=C[C@@H](Cl)OC(=O)CS